A relaxed molecule, computed positions (Å). Atoms in the order of the SMILES, hydrogens last

# CC#C/C=C\C=C/c1ccc(C)cc1

Bonds of each atom but hydrogen, with their lengths:
C1: C2 1.459, H15 1.089, H16 1.088, H17 1.088
C2: C1 1.459, C3 1.210
C3: C2 1.210, C4 1.422
C4: C3 1.422, C5 1.350, H18 1.082
C5: C4 1.350, C6 1.447, H19 1.082
C6: C5 1.447, C7 1.348, H20 1.084
C7: C6 1.348, C8 1.469, H21 1.084
C8: C7 1.469, C9 1.400, C14 1.396
C9: C8 1.400, C10 1.386, H22 1.083
C10: C9 1.386, C11 1.396, H23 1.083
C11: C10 1.396, C12 1.502, C13 1.393
C12: C11 1.502, H24 1.090, H25 1.091, H26 1.089
C13: C11 1.393, C14 1.391, H27 1.083
C14: C8 1.396, C13 1.391, H28 1.082

Angles: C1–C2–C3 180°, C2–C3–C4 178°, C3–C4–C5 124°, C4–C5–C6 124°, C5–C6–C7 126°, C6–C7–C8 127°, C7–C8–C9 119°, C7–C8–C14 123°, C9–C8–C14 118°, C8–C9–C10 121°, C9–C10–C11 121°, C10–C11–C12 121°, C10–C11–C13 118°, C12–C11–C13 121°, C11–C13–C14 121°, C8–C14–C13 121°

C4=C5 Z: C3 and C6 on the same side
C6=C7 Z: C5 and C8 on the same side

28
CC#C/C=C\C=C/c1ccc(C)cc1
C 4.933 -3.572 1.753
C 4.230 -2.515 1.034
C 3.641 -1.641 0.439
C 2.983 -0.601 -0.274
C 1.645 -0.419 -0.294
C 0.704 -1.294 0.371
C -0.627 -1.104 0.470
C -1.396 0.067 0.028
C -2.665 -0.118 -0.533
C -3.422 0.961 -0.962
C -2.950 2.268 -0.830
C -3.788 3.432 -1.276
C -1.699 2.456 -0.248
C -0.933 1.376 0.177
H 4.751 -3.497 2.824
H 6.006 -3.504 1.585
H 4.598 -4.552 1.420
H 3.613 0.079 -0.832
H 1.254 0.408 -0.871
H 1.118 -2.206 0.785
H -1.212 -1.904 0.909
H -3.053 -1.123 -0.642
H -4.396 0.788 -1.403
H -4.666 3.546 -0.641
H -4.139 3.292 -2.299
H -3.222 4.361 -1.236
H -1.321 3.462 -0.115
H 0.019 1.553 0.659